Computed reaction enthalpies from bond strengths (gas phase, 298.15 K, bond dissociation enthalpies in kcal/mol, from a machine-learned potential, ±0.5 kcal/mol)

C#CCC(O)C(O)CC + hydrogen, [H][H] → methane, C + C#CCC(O)C(C)O: ΔH -12.9 kcal/mol
  broken: C-C in C#CCC(O)C(O)CC 90.9, H-H in hydrogen, [H][H] 104.1
  formed: C-H in methane, C 104.7, C-H in C#CCC(O)C(C)O 103.2

C=C(C)C(O)C(C)O + water, O → methanol, CO + C=CC(O)C(C)O: ΔH 18.1 kcal/mol
  broken: C-C in C=C(C)C(O)C(C)O 100.4, O-H in water, O 118.6
  formed: C-O in methanol, CO 91.8, C-H in C=CC(O)C(C)O 109.1

CC(=O)OC(O)C(C)O + methane, C → acetone, CC(C)=O + CC(O)C(O)O: ΔH 13.0 kcal/mol
  broken: C-O in CC(=O)OC(O)C(C)O 98.5, C-H in methane, C 104.7
  formed: C-C in acetone, CC(C)=O 84.2, O-H in CC(O)C(O)O 106.0

CC(=O)OCC(O)CO + hydrogen, [H][H] → water, O + CC(=O)OCCCO: ΔH -17.4 kcal/mol
  broken: O-C in CC(=O)OCC(O)CO 97.9, H-H in hydrogen, [H][H] 104.1
  formed: O-H in water, O 118.6, C-H in CC(=O)OCCCO 100.8

CC(O)C(N)O + hydrogen chloride, Cl → CC(O)C(O)Cl + ammonia, N: ΔH -0.0 kcal/mol
  broken: C-N in CC(O)C(N)O 90.6, Cl-H in hydrogen chloride, Cl 103.0
  formed: C-Cl in CC(O)C(O)Cl 86.4, N-H in ammonia, N 107.2

CC(O)C(O)B(O)O + hydrogen peroxide, OO → CC(O)O + OB(O)C(O)O: ΔH -59.6 kcal/mol
  broken: C-C in CC(O)C(O)B(O)O 75.6, O-O in hydrogen peroxide, OO 50.1
  formed: C-O in CC(O)O 100.1, C-O in OB(O)C(O)O 85.2

CC(O)C(O)C(F)(F)F + chloromethane, CCl → methanol, CO + CC(O)C(Cl)C(F)(F)F: ΔH 7.4 kcal/mol
  broken: O-C in CC(O)C(O)C(F)(F)F 98.0, C-Cl in chloromethane, CCl 83.6
  formed: O-C in methanol, CO 91.8, C-Cl in CC(O)C(Cl)C(F)(F)F 82.4